Computed conformers (gas phase, atoms numbered as in the SMILES, hydrogens last, ±0.004 eV)

CC[C@@H](C)c1cc(OC)cc2c1[C@H]([Si](C)(C)C)CC[C@H]2C(C)=O:

conformer	shape	relative energy (eV)
1	C1-C2-C3-C4 71°; C2-C3-C5-C6 -37°; C6-C7-O8-C9 -179°; C12-C13-Si14-C15 -38°; C19-C20-C21-C22 59°	0.000
2	C1-C2-C3-C4 71°; C2-C3-C5-C6 -33°; C6-C7-O8-C9 1°; C12-C13-Si14-C15 -66°; C19-C20-C21-C22 49°	0.083
3	C1-C2-C3-C4 173°; C2-C3-C5-C6 -23°; C6-C7-O8-C9 2°; C12-C13-Si14-C15 -153°; C19-C20-C21-C22 -175°	0.091
4	C1-C2-C3-C4 176°; C2-C3-C5-C6 -33°; C6-C7-O8-C9 0°; C12-C13-Si14-C15 54°; C19-C20-C21-C22 -145°	0.152
5	C1-C2-C3-C4 -67°; C2-C3-C5-C6 -102°; C6-C7-O8-C9 -178°; C12-C13-Si14-C15 128°; C19-C20-C21-C22 -148°	0.170

CC[C@@H](C)c1ccc(C#C[C@@H]2C[C@@H]2C(N)=O)c(OC)c1:

conformer	shape	relative energy (eV)
1	C1-C2-C3-C4 175°; C2-C3-C5-C6 115°; C12-C13-C14-N15 -39°; C13-C14-N15-H36 -172°; C8-C17-O18-C19 -179°	0.000
2	C1-C2-C3-C4 175°; C2-C3-C5-C6 -66°; C12-C13-C14-N15 -40°; C13-C14-N15-H36 -26°; C8-C17-O18-C19 -179°	0.005
3	C1-C2-C3-C4 62°; C2-C3-C5-C6 113°; C12-C13-C14-N15 -39°; C13-C14-N15-H36 -172°; C8-C17-O18-C19 -179°	0.036
4	C1-C2-C3-C4 176°; C2-C3-C5-C6 115°; C12-C13-C14-N15 -41°; C13-C14-N15-H36 -173°; C8-C17-O18-C19 180°	0.111
5	C1-C2-C3-C4 63°; C2-C3-C5-C6 112°; C12-C13-C14-N15 175°; C13-C14-N15-H36 17°; C8-C17-O18-C19 180°	0.144

CC[C@@H](C)c1ccc(C#C[C@@H]2C[C@H]2C(N)=O)c(OC)c1:

conformer	shape	relative energy (eV)
1	C1-C2-C3-C4 176°; C2-C3-C5-C6 116°; C12-C13-C14-N15 -150°; C13-C14-N15-H36 -174°; C8-C17-O18-C19 -179°	0.000
2	C1-C2-C3-C4 62°; C2-C3-C5-C6 113°; C12-C13-C14-N15 -151°; C13-C14-N15-H36 -9°; C8-C17-O18-C19 -178°	0.033
3	C1-C2-C3-C4 63°; C2-C3-C5-C6 115°; C12-C13-C14-N15 -151°; C13-C14-N15-H36 -173°; C8-C17-O18-C19 -179°	0.040
4	C1-C2-C3-C4 -65°; C2-C3-C5-C6 77°; C12-C13-C14-N15 -151°; C13-C14-N15-H36 -7°; C8-C17-O18-C19 -179°	0.056
5	C1-C2-C3-C4 176°; C2-C3-C5-C6 118°; C12-C13-C14-N15 -150°; C13-C14-N15-H36 -176°; C8-C17-O18-C19 -77°	0.077